**Computed conformers (isolated molecules, atoms numbered as in the SMILES, hydrogens last, machine-learned potential, ±0.4 kJ/mol)**

OCN1CCO[C@H](Cc2ccccc2)C1:

| conformer | shape | ΔE (kJ/mol) |
| --- | --- | --- |
| 1 | H16-O1-C2-N3 -75°; O1-C2-N3-C4 67°; O6-C7-C8-C9 173°; C7-C8-C9-C10 102°; C2 on N3 equatorial; C8 on C7 equatorial | 0.0 |
| 2 | H16-O1-C2-N3 53°; O1-C2-N3-C4 -167°; O6-C7-C8-C9 68°; C7-C8-C9-C10 -79°; C2 on N3 equatorial; C8 on C7 equatorial | 1.8 |
| 3 | H16-O1-C2-N3 -54°; O1-C2-N3-C4 -70°; O6-C7-C8-C9 -71°; C7-C8-C9-C10 -108°; C2 on N3 equatorial; C8 on C7 equatorial | 2.1 |
| 4 | H16-O1-C2-N3 53°; O1-C2-N3-C4 -168°; O6-C7-C8-C9 -70°; C7-C8-C9-C10 -104°; C2 on N3 equatorial; C8 on C7 equatorial | 2.1 |
| 5 | H16-O1-C2-N3 -179°; O1-C2-N3-C4 64°; O6-C7-C8-C9 174°; C7-C8-C9-C10 105°; C2 on N3 equatorial; C8 on C7 equatorial | 3.5 |

NC(=O)[C@H]1CCS[C@H](Br)[C@H]1Br:

| conformer | shape | ΔE (kJ/mol) |
| --- | --- | --- |
| 1 | H12-N1-C2-O3 166°; N1-C2-C4-C5 171°; C2 on C4 equatorial; Br9 on C8 axial; Br11 on C10 axial | 0.0 |
| 2 | H12-N1-C2-O3 -163°; N1-C2-C4-C5 109°; C2 on C4 axial; Br9 on C8 equatorial; Br11 on C10 equatorial | 3.5 |
| 3 | H12-N1-C2-O3 -171°; N1-C2-C4-C5 163° | 22.8 |

NC(=O)[C@H]1CCS[C@@H](Br)[C@@H]1Br:

| conformer | shape | ΔE (kJ/mol) |
| --- | --- | --- |
| 1 | H12-N1-C2-O3 -161°; N1-C2-C4-C5 113°; C2 on C4 equatorial; Br9 on C8 equatorial; Br11 on C10 equatorial | 0.0 |
| 2 | H12-N1-C2-O3 -11°; N1-C2-C4-C5 170°; C2 on C4 axial; Br9 on C8 axial; Br11 on C10 axial | 5.1 |
| 3 | H12-N1-C2-O3 156°; N1-C2-C4-C5 -100°; C2 on C4 equatorial; Br9 on C8 equatorial; Br11 on C10 equatorial | 8.2 |
| 4 | H12-N1-C2-O3 -164°; N1-C2-C4-C5 109° | 11.1 |

CC(C)(C)C[C@H](C(=O)O)C(F)F:

| conformer | shape | ΔE (kJ/mol) |
| --- | --- | --- |
| 1 | C1-C2-C5-C6 -178°; C2-C5-C6-C7 -77°; C5-C6-C7-O8 -53°; C6-C7-O9-H25 178°; C5-C6-C10-F11 178° | 0.0 |
| 2 | C1-C2-C5-C6 54°; C2-C5-C6-C7 -92°; C5-C6-C7-O8 -12°; C6-C7-O9-H25 179°; C5-C6-C10-F11 57° | 2.4 |
| 3 | C1-C2-C5-C6 -169°; C2-C5-C6-C7 -65°; C5-C6-C7-O8 116°; C6-C7-O9-H25 -179°; C5-C6-C10-F11 -65° | 3.1 |
| 4 | C1-C2-C5-C6 177°; C2-C5-C6-C7 -81°; C5-C6-C7-O8 -38°; C6-C7-O9-H25 178°; C5-C6-C10-F11 59° | 6.6 |
| 5 | C1-C2-C5-C6 171°; C2-C5-C6-C7 54°; C5-C6-C7-O8 -109°; C6-C7-O9-H25 -179°; C5-C6-C10-F11 -161° | 10.3 |